Calculated positions (Å) and forces (eV/Å, ±0.009), one bond to hydrogen stretched or pressed. Atoms in the order of the SMILES, hydrogens last

| molecule | bond | relaxed length (Å) | length (Å) | force on H, away from its neighbour (eV/Å) | energy above the relaxed shape (eV) |
| --- | --- | --- | --- | --- | --- |
| CC(=O)Nc1cccc([S@](C)=O)c1 | C11–H22 | 1.09 | 1.42 | -4.58 | 1.01 |

CC(=O)Nc1cccc([S@](C)=O)c1

Positions:
C1 -4.25 0.66 0.35
C2 -2.99 0.76 -0.49
O3 -3.02 1.01 -1.68
N4 -1.84 0.50 0.21
C5 -0.52 0.46 -0.26
C6 -0.16 0.77 -1.57
C7 1.18 0.73 -1.94
C8 2.17 0.39 -1.03
C9 1.79 0.07 0.27
S10 3.00 -0.36 1.52
C11 3.34 -2.01 0.89
O12 2.26 -0.55 2.79
C13 0.47 0.11 0.67
H14 -4.58 -0.38 0.38
H15 -4.09 1.01 1.37
H16 -5.02 1.25 -0.13
H17 -1.95 0.30 1.19
H18 -0.92 1.04 -2.29
H19 1.46 0.97 -2.96
H20 3.22 0.38 -1.32
H21 2.41 -2.57 0.88
H22 3.89 -1.91 -0.41
H23 4.05 -2.47 1.57
H24 0.23 -0.12 1.70

Forces:
C1 -0.01 0.00 0.00
C2 0.00 0.02 -0.05
O3 0.00 -0.01 0.04
N4 -0.01 0.00 0.04
C5 0.00 0.00 -0.03
C6 0.02 0.00 0.01
C7 0.02 -0.01 0.04
C8 -0.01 0.02 -0.03
C9 -0.01 0.01 -0.01
S10 0.14 0.12 -0.26
C11 1.50 0.36 -3.47
O12 -0.02 -0.12 0.00
C13 0.02 0.00 0.03
H14 0.00 0.01 0.00
H15 0.00 -0.01 0.00
H16 0.01 -0.01 0.00
H17 0.00 0.00 -0.03
H18 -0.02 0.00 -0.01
H19 0.00 0.00 -0.01
H20 -0.03 0.00 0.01
H21 0.02 -0.04 -0.25
H22 -1.77 -0.35 4.21
H23 0.16 -0.01 -0.23
H24 -0.01 0.00 -0.01